Enthalpies of isomers of C10H12O (calculated, isolated molecules, 298.15 K, ±0.2 kcal/mol)

isomer,relative enthalpy (kcal/mol)
O/C=C/CCc1ccccc1,1.6
O/C=C\CCc1ccccc1,0.0